## Computed bond dissociation enthalpy by substituent (isolated molecules, 298.15 K, from a machine-learned potential, ±0.5 kcal/mol)

substituent,molecule,product,bond dissociation enthalpy (kcal/mol)
aminomethyl,CS(=O)(=O)c1cccc(CN)c1,CS(=O)(=O)c1c[c]cc(CN)c1 + [H],112.9
cyclobutyl,CS(=O)(=O)c1cccc(C2CCC2)c1,CS(=O)(=O)c1c[c]cc(C2CCC2)c1 + [H],113.0
benzyl,CS(=O)(=O)c1cccc(Cc2ccccc2)c1,CS(=O)(=O)c1c[c]cc(Cc2ccccc2)c1 + [H],113.0
4-methoxyphenyl,COc1ccc(-c2cccc(S(C)(=O)=O)c2)cc1,COc1ccc(-c2c[c]cc(S(C)(=O)=O)c2)cc1 + [H],113.0
methoxy,COc1cccc(S(C)(=O)=O)c1,COc1c[c]cc(S(C)(=O)=O)c1 + [H],113.1
hydroxy,CS(=O)(=O)c1cccc(O)c1,CS(=O)(=O)c1c[c]cc(O)c1 + [H],113.2
H,CS(=O)(=O)c1ccccc1,CS(=O)(=O)c1c[c]ccc1 + [H],113.2
bromo,CS(=O)(=O)c1cccc(Br)c1,CS(=O)(=O)c1c[c]cc(Br)c1 + [H],113.3
chloromethyl,CS(=O)(=O)c1cccc(CCl)c1,CS(=O)(=O)c1c[c]cc(CCl)c1 + [H],113.4
ethynyl,C#Cc1cccc(S(C)(=O)=O)c1,C#Cc1c[c]cc(S(C)(=O)=O)c1 + [H],113.4
carboxy,CS(=O)(=O)c1cccc(C(=O)O)c1,CS(=O)(=O)c1c[c]cc(C(=O)O)c1 + [H],113.6
trifluoromethyl,CS(=O)(=O)c1cccc(C(F)(F)F)c1,CS(=O)(=O)c1c[c]cc(C(F)(F)F)c1 + [H],113.8
cyano,CS(=O)(=O)c1cccc(C#N)c1,CS(=O)(=O)c1c[c]cc(C#N)c1 + [H],113.9